**Conformers (calculated, gas phase, atoms numbered as in the SMILES, hydrogens last, ±0.004 eV)**

**CC(=O)c1ccc([Si](C)(C)CC(N)=O)cc1**

| conformer | shape | energy above the lowest (eV) |
| --- | --- | --- |
| 1 | C1-C2-C4-C5 178°; C6-C7-Si8-C9 -18°; C7-Si8-C11-C12 46°; Si8-C11-C12-N13 -110°; C11-C12-N13-H30 168° | 0.000 |
| 2 | C1-C2-C4-C5 180°; C6-C7-Si8-C9 -54°; C7-Si8-C11-C12 66°; Si8-C11-C12-N13 -88°; C11-C12-N13-H30 16° | 0.002 |
| 3 | C1-C2-C4-C5 0°; C6-C7-Si8-C9 -21°; C7-Si8-C11-C12 51°; Si8-C11-C12-N13 -106°; C11-C12-N13-H30 14° | 0.011 |
| 4 | C1-C2-C4-C5 1°; C6-C7-Si8-C9 -53°; C7-Si8-C11-C12 67°; Si8-C11-C12-N13 -87°; C11-C12-N13-H30 167° | 0.012 |
| 5 | C1-C2-C4-C5 1°; C6-C7-Si8-C9 -75°; C7-Si8-C11-C12 -92°; Si8-C11-C12-N13 -108°; C11-C12-N13-H30 -15° | 0.029 |

**Cc1scc(N(C)c2ccc(C(F)(F)F)cc2CO)c1C(N)=O**

| conformer | shape | energy above the lowest (eV) |
| --- | --- | --- |
| 1 | C4-C5-N6-C7 -108°; C5-N6-C8-C9 -123°; C10-C11-C12-F13 -135°; C16-C17-C18-O19 -111°; C17-C18-O19-H36 54°; hydrogen bond N22-H···O19 2.03 Å | 0.000 |
| 2 | C4-C5-N6-C7 -6°; C5-N6-C8-C9 -47°; C10-C11-C12-F13 -167°; C16-C17-C18-O19 53°; C17-C18-O19-H36 69°; hydrogen bond O19-H···O23 1.96 Å | 0.034 |
| 3 | C4-C5-N6-C7 -107°; C5-N6-C8-C9 -124°; C10-C11-C12-F13 40°; C16-C17-C18-O19 -117°; C17-C18-O19-H36 -178°; hydrogen bond N22-H···O19 2.11 Å | 0.056 |
| 4 | C4-C5-N6-C7 -107°; C5-N6-C8-C9 -126°; C10-C11-C12-F13 -169°; C16-C17-C18-O19 -118°; C17-C18-O19-H36 -178°; hydrogen bond N22-H···O19 2.09 Å | 0.057 |
| 5 | C4-C5-N6-C7 2°; C5-N6-C8-C9 -34°; C10-C11-C12-F13 -25°; C16-C17-C18-O19 134°; C17-C18-O19-H36 57°; hydrogen bond N22-H···O19 2.13 Å | 0.096 |

**C=C[C@H]1CCC[C@@H]1C**

| conformer | shape | energy above the lowest (eV) |
| --- | --- | --- |
| 1 | C1-C2-C3-C4 123° | 0.000 |
| 2 | C1-C2-C3-C4 3° | 0.049 |
| 3 | C1-C2-C3-C4 -112° | 0.064 |
| 4 | C1-C2-C3-C4 -3° | 0.087 |
| 5 | C1-C2-C3-C4 125° | 0.093 |

**CC(C)[C@@H]1C=C[C@H](CCl)C=C1**

| conformer | shape | energy above the lowest (eV) |
| --- | --- | --- |
| 1 | C1-C2-C4-C5 -65°; C6-C7-C8-Cl9 64° | 0.000 |
| 2 | C1-C2-C4-C5 -56°; C6-C7-C8-Cl9 63° | 0.042 |
| 3 | C1-C2-C4-C5 -56°; C6-C7-C8-Cl9 -64° | 0.056 |

**CC(C)[C@@H]1C=C[C@@H](CCl)C=C1**

| conformer | shape | energy above the lowest (eV) |
| --- | --- | --- |
| 1 | C1-C2-C4-C5 59°; C6-C7-C8-Cl9 -65° | 0.000 |
| 2 | C1-C2-C4-C5 66°; C6-C7-C8-Cl9 63° | 0.029 |
| 3 | C1-C2-C4-C5 -57°; C6-C7-C8-Cl9 -65° | 0.043 |
| 4 | C1-C2-C4-C5 -179°; C6-C7-C8-Cl9 63° | 0.071 |

**O=[N+]([O-])c1ccc(CCCF)cc1**

| conformer | shape | energy above the lowest (eV) |
| --- | --- | --- |
| 1 | O1-N2-C4-C5 1°; C6-C7-C8-C9 -79°; C7-C8-C9-C10 -61°; C8-C9-C10-F11 -58° | 0.000 |
| 2 | O1-N2-C4-C5 0°; C6-C7-C8-C9 -91°; C7-C8-C9-C10 -179°; C8-C9-C10-F11 62° | 0.022 |
| 3 | O1-N2-C4-C5 -180°; C6-C7-C8-C9 91°; C7-C8-C9-C10 -180°; C8-C9-C10-F11 -180° | 0.058 |
| 4 | O1-N2-C4-C5 0°; C6-C7-C8-C9 70°; C7-C8-C9-C10 63°; C8-C9-C10-F11 178° | 0.060 |
| 5 | O1-N2-C4-C5 -179°; C6-C7-C8-C9 -75°; C7-C8-C9-C10 -72°; C8-C9-C10-F11 68° | 0.095 |